# Conformers, calculated (gas phase, atoms numbered as in the SMILES, hydrogens last, ±0.1 kcal/mol)

## NC(=O)[C@@H]1CCO[C@@H](/N=N/[C@@H]2CC[C@@H]3CCC[C@H]3C2)C1

conformer: shape | relative energy (kcal/mol)
1: H21-N1-C2-O3 -179°; N1-C2-C4-C5 -106°; O7-C8-N9-N10 -138°; N9-N10-C11-C12 -125° | 0.00
2: H21-N1-C2-O3 -4°; N1-C2-C4-C5 177°; O7-C8-N9-N10 -145°; N9-N10-C11-C12 -122° | 1.75
3: H21-N1-C2-O3 -177°; N1-C2-C4-C5 -1°; O7-C8-N9-N10 -148°; N9-N10-C11-C12 82° | 2.56
4: H21-N1-C2-O3 174°; N1-C2-C4-C5 59°; O7-C8-N9-N10 -159°; N9-N10-C11-C12 67° | 3.39

## NC(=O)[C@@H]1CCO[C@@H](/N=N/[C@H]2CC[C@@H]3CCC[C@@H]3C2)C1

1: H21-N1-C2-O3 -1°; N1-C2-C4-C5 -115°; O7-C8-N9-N10 -146°; N9-N10-C11-C12 -14° | 0.00
2: H21-N1-C2-O3 -1°; N1-C2-C4-C5 -103°; O7-C8-N9-N10 -135°; N9-N10-C11-C12 124° | 0.50
3: H21-N1-C2-O3 179°; N1-C2-C4-C5 -118°; O7-C8-N9-N10 -146°; N9-N10-C11-C12 119° | 0.50
4: H21-N1-C2-O3 10°; N1-C2-C4-C5 -160°; O7-C8-N9-N10 160°; N9-N10-C11-C12 128° | 1.61
5: H21-N1-C2-O3 -164°; N1-C2-C4-C5 39°; O7-C8-N9-N10 -144°; N9-N10-C11-C12 103°; hydrogen bond N1-H···O7 2.07 Å | 3.05